Calculated reaction thermochemistry (gas phase, 298.15 K, ±0.5 to 1.2 kcal/mol)

reaction: ΔH (kcal/mol); ΔG (kcal/mol)
CC(=O)Oc1cccc(OCN)c1 + ClCl (chlorine) → NCOc1cccc(OC(=O)CCl)c1 + Cl (hydrogen chloride): -22.2; -21.1
CC(=O)Oc1cccc(OCN)c1 + ClCl (chlorine) → CC(=O)Oc1cccc(OC(N)Cl)c1 + Cl (hydrogen chloride): -30.7; -30.1
CC(=O)NC1(OC(=O)c2ccccc2)CCc2ncnnc2N1 + O (water) → CC(=O)O (acetic acid) + NC1(OC(=O)c2ccccc2)CCc2ncnnc2N1: 2.4; 0.6
CC(=O)NC1(OC(=O)c2ccccc2)CCc2ncnnc2N1 + C (methane) → CC (ethane) + O=CNC1(OC(=O)c2ccccc2)CCc2ncnnc2N1: 11.0; 10.6
C=C(C)C(C)=CC + ClCl (chlorine) → C=C(C)C(C)=CCCl + Cl (hydrogen chloride): -27.8; -27.1
C=C(C)C(C)=CC + Br (hydrogen bromide) → CC=C(C)C(C)(C)Br: -15.3; -4.4
OB(O)OCc1cccs1 + O[N+](=O)[O-] (nitric acid) → O=[N+]([O-])c1ccsc1COB(O)O + O (water): -29.5; -27.8
OB(O)OCc1cccs1 + C (methane) → COB(O)O + Cc1cccs1 (2-methylthiophene): 4.2; 1.0
O=C1CCC(c2ccccc2)CC1C1CC1 + C#N (hydrogen cyanide) → N#CC1(O)CCC(c2ccccc2)CC1C1CC1: -13.4; -1.6
O=C1CCC(c2ccccc2)CC1C1CC1 + O (water) → OC1(O)CCC(c2ccccc2)CC1C1CC1: -5.7; 6.6